## Calculated enthalpies of isomers of C16H18O (gas phase, 298.15 K, machine-learned potential, ±0.012 eV)

isomer: ΔH relative to the lowest isomer listed (eV)
C=C/C=C(\C(=O)Cc1ccccc1)C1CCC1: 0.024
C=C/C=C(/C(=O)Cc1ccccc1)C1CCC1: 0.000